A distorted molecule: computed positions (Å), displacements from the relaxed shape (Å), forces (eV/Å, ±0.009) and work on the way back, half of force times distance (eV); atoms in the order of the SMILES, hydrogens last

**O=C(Oc1ccccc1)C(=O)c1ccc(Cl)cc1**

O1: at (0.763, 0.156, 1.179); moved by (-0.009, -0.015, 0.020); force (1.090, 1.061, 1.152); work (0.001)
C2: at (0.193, -0.572, 0.454); moved by (0.029, -0.005, 0.020); force (-1.797, -1.373, -1.895); work (0.042)
O3: at (-1.154, -0.866, 0.523); moved by (-0.010, -0.008, 0.001); force (0.801, 0.501, 0.538); work (0.006)
C4: at (-1.840, -0.263, 1.631); moved by (0.003, 0.020, 0.041); force (0.959, -0.806, -2.954); work (0.067)
C5: at (-2.760, 0.688, 1.323); moved by (0.025, 0.000, 0.020); force (-0.617, 0.665, -0.404); work (0.012)
C6: at (-3.512, 1.197, 2.369); moved by (0.017, -0.029, 0.021); force (-1.863, 2.394, -1.532); work (0.067)
C7: at (-3.307, 0.808, 3.652); moved by (0.014, 0.017, 0.001); force (0.581, -1.053, 0.984); work (0.004)
C8: at (-2.354, -0.185, 3.896); moved by (0.015, 0.004, -0.019); force (-0.139, -0.491, 1.575); work (0.017)
C9: at (-1.627, -0.749, 2.862); moved by (-0.006, -0.013, -0.017); force (0.342, -0.284, 1.947); work (0.016)
C10: at (0.842, -1.374, -0.741); moved by (0.028, -0.014, -0.042); force (-1.486, -0.621, 2.474); work (0.068)
O11: at (0.652, -2.575, -0.716); moved by (-0.002, -0.015, 0.006); force (0.219, 0.229, -0.421); work (0.003)
C12: at (1.655, -0.662, -1.663); moved by (0.005, -0.032, 0.015); force (1.824, 1.517, -2.046); work (0.035)
C13: at (2.338, -1.395, -2.674); moved by (0.044, -0.017, -0.006); force (-1.677, 0.947, 1.752); work (0.050)
C14: at (3.069, -0.770, -3.626); moved by (0.004, -0.018, 0.004); force (0.587, -0.309, -0.570); work (-0.003)
C15: at (3.198, 0.576, -3.598); moved by (0.011, -0.058, 0.001); force (-0.129, 3.464, 0.397); work (0.101)
Cl16: at (4.155, 1.458, -4.787); moved by (0.006, 0.036, 0.010); force (-0.292, -0.671, 0.306); work (0.011)
C17: at (2.553, 1.405, -2.635); moved by (0.000, 0.008, -0.009); force (0.295, -2.044, -0.130); work (0.008)
C18: at (1.802, 0.760, -1.654); moved by (0.018, 0.001, 0.008); force (0.185, -1.084, -0.697); work (0.002)
H19: at (-2.896, 1.018, 0.296); moved by (0.034, 0.010, 0.015); force (0.020, -0.129, 0.288); work (-0.002)
H20: at (-4.301, 1.992, 2.135); moved by (-0.031, 0.007, -0.005); force (1.228, -1.254, 0.372); work (0.024)
H21: at (-3.885, 1.197, 4.466); moved by (0.016, -0.015, 0.006); force (-0.160, 0.189, 0.162); work (0.002)
H22: at (-2.217, -0.576, 4.933); moved by (-0.010, -0.047, 0.006); force (-0.068, 0.482, -1.021); work (0.014)
H23: at (-0.880, -1.504, 3.047); moved by (-0.003, -0.007, -0.015); force (-0.020, -0.114, -0.039); work (-0.001)
H24: at (2.153, -2.425, -2.689); moved by (-0.020, 0.028, -0.021); force (0.041, -1.396, -0.078); work (0.019)
H25: at (3.556, -1.308, -4.393); moved by (-0.012, 0.010, 0.007); force (0.404, -0.580, -0.643); work (0.008)
H26: at (2.686, 2.463, -2.623); moved by (0.019, -0.007, 0.001); force (0.063, 0.409, -0.135); work (0.001)
H27: at (1.333, 1.348, -0.908); moved by (0.029, 0.003, -0.015); force (-0.392, 0.349, 0.618); work (0.010)

Sum of the work: 0.582 eV. Energy above the relaxed shape: 0.587 eV